# Reaction thermochemistry (calculated, isolated molecules, 298.15 K, ±0.5 kcal/mol)

reaction: type; heat of reaction (kcal/mol)
CPC(F)F + ClCl (chlorine) ⇌ CPC(F)(F)Cl + Cl (hydrogen chloride): chlorination of a saturated carbon; -30.7